## Bond strengths of O=C(C=CCO)CS, computed (gas phase, 298.15 K, from a machine-learned potential, ±0.5 kcal/mol)

bond: radicals formed | bond dissociation enthalpy (kcal/mol)
- C-H: O=C(C=C[CH]O)CS + hydrogen atom, [H] | 67.5
- C-S: [CH2]C(=O)C=CCO + sulfanyl radical, [SH] | 68.4
- C-O: [CH2]C=CC(=O)CS + hydroxyl radical, [OH] | 76.5
- C-C: O=[C]C=CCO + [CH2]S | 76.8
- C-H: O=C([CH]S)C=CCO + hydrogen atom, [H] | 80.7
- S-H: O=C(C=CCO)C[S] + hydrogen atom, [H] | 87.5
- C-C: O=[C]CS + [CH]=CCO | 97.0
- C-C: [CH]=CC(=O)CS + [CH2]O | 98.3
- O-H: [O]CC=CC(=O)CS + hydrogen atom, [H] | 105.7
- C-H: O=C(C=[C]CO)CS + hydrogen atom, [H] | 106.9
- C-H: O=C([C]=CCO)CS + hydrogen atom, [H] | 109.8